**Deprotonation enthalpies of CS(=O)c1ncccn1, calculated (isolated molecules, 298.15 K, ±0.02 eV)**

ion formed           atom  deprotonation enthalpy (eV)
[CH2-]S(=O)c1ncccn1  C     16.082